Reaction thermochemistry (calculated, gas phase, 298.15 K, ±0.04 eV)

| reaction | reaction enthalpy (eV) |
| --- | --- |
| C[Si](C)(C)c1ccc(C(F)(F)F)cc1 + O[N+](=O)[O-] = C[Si](C)(C)c1ccc(C(F)(F)F)cc1[N+](=O)[O-] + O | -1.239 |
| C[Si](C)(C)c1ccc(C(F)(F)F)cc1 + C = Cc1ccc([Si](C)(C)C)cc1 + FC(F)F | 0.238 |